Conformers of C(=C/[C@@H]1CCNN1)/[C@H]1CCc2ccccc21, calculated (isolated molecules, atoms numbered as in the SMILES, hydrogens last, ±0.4 kJ/mol)

conformer	shape	energy above the lowest (kJ/mol)
1	C1-C2-C3-C4 -136°; C2-C1-C8-C9 127°	0.0
2	C1-C2-C3-C4 -141°; C2-C1-C8-C9 134°	0.0
3	C1-C2-C3-C4 -157°; C2-C1-C8-C9 136°	0.7
4	C1-C2-C3-C4 -128°; C2-C1-C8-C9 -68°	2.7
5	C1-C2-C3-C4 -126°; C2-C1-C8-C9 -69°	2.7